Calculated forces (±0.009 eV/Å), one bond to hydrogen stretched or pressed. Atoms in the order of the SMILES, hydrogens last

molecule,bond,relaxed length (Å),length (Å),"force on H, away from its neighbour (eV/Å)",energy above the relaxed shape (eV)
C=C[C@@H](OC(=O)C[S@](C)=O)[Si](C)(C)C,C3–H18,1.092,1.201,-2.570,0.156
CC(=O)C/C(Cc1cccs1)=N/O,C9–H22,1.078,1.404,-4.849,1.059
C=C/C=C(\Cl)C(=O)[S@@](C)=O,C2–H13,1.081,1.297,-4.207,0.553
CS(=O)(=O)/C=C/P,C5–H11,1.082,0.996,3.871,0.154
C=CCC[C@@H](CC=O)COC,C6–H21,1.095,1.423,-4.349,0.967
C=C/C=C(/SC)C(=O)P(C)C,C3–H15,1.086,0.955,6.547,0.375